Calculated bond dissociation enthalpies of C=C(S)COC=CCN (gas phase, 298.15 K, ±2 kJ/mol):

bond,radicals formed,bond dissociation enthalpy (kJ/mol)
C-O,[CH2]C(=C)S + NCC=C[O],209.0
C-N,[CH2]C=COCC(=C)S + [NH2],290.5
C-H,C=C(S)COC=C[CH]N + [H],334.6
S-H,C=C([S])COC=CCN + [H],337.9
C-H,C=C(S)[CH]OC=CCN + [H],356.0
C-S,C=[C]COC=CCN + [SH],361.0
C-C,C=[C]S + [CH2]OC=CCN,392.7
C-C,[CH]=COCC(=C)S + [CH2]N,394.4
C-O,C=C(S)C[O] + [CH]=CCN,418.2
N-H,C=C(S)COC=CC[NH] + [H],421.3
C-H,C=C(S)CO[C]=CCN + [H],455.1
C-H,C=C(S)COC=[C]CN + [H],458.4
C-H,[CH]=C(S)COC=CCN + [H],467.8